Calculated positions (Å) and forces (kcal/mol/Å, ±0.2), distorted molecules. Atoms in the order of the SMILES, hydrogens last

**C[S@](=O)/C=C/CF**

Energy above the relaxed shape: 4.2 kcal/mol

14
positions, forces
C 1.757 -0.826 -1.543 -18.8 -5.1 25.8
S -0.055 -0.952 -1.527 0.9 29.0 -5.2
O -0.560 0.221 -2.331 6.8 -22.6 17.9
C -0.230 -0.526 0.226 -13.3 10.0 -35.6
C -0.951 0.563 0.499 17.7 -22.5 -21.0
C -1.244 0.965 1.847 12.9 41.6 46.8
F -0.702 0.131 2.818 -0.9 -3.0 -8.2
H 2.080 -1.127 -2.508 7.6 4.4 -20.9
H 2.104 -1.579 -0.839 3.7 2.0 4.4
H 2.020 0.185 -1.218 2.2 -5.6 -7.7
H 0.148 -1.243 0.919 3.9 -5.0 11.5
H -1.315 1.189 -0.310 0.7 -2.7 -0.7
H -2.295 1.033 2.039 -17.6 -2.6 0.7
H -0.835 1.988 2.070 -6.0 -17.8 -7.9

**NC(=O)c1ccc(CO)s1**

Energy above the relaxed shape: 26.6 kcal/mol

17
positions, forces
N -2.373 1.211 1.975 -1.1 0.2 0.7
C -1.328 1.836 1.363 1.0 -0.4 -0.8
O -1.136 3.033 1.455 -0.2 0.2 0.1
C -0.402 0.968 0.594 -0.6 0.7 0.6
C 0.597 1.435 -0.215 0.3 -0.1 -0.6
C 1.313 0.388 -0.848 0.8 0.9 -0.5
C 0.857 -0.858 -0.508 0.9 -1.0 0.8
C 1.377 -2.180 -0.974 -2.1 7.7 -6.9
O 0.387 -2.974 -1.606 -54.9 63.1 -94.1
S -0.459 -0.753 0.592 -0.1 -0.6 0.0
H -3.056 1.805 2.410 0.3 -0.3 -0.2
H -2.653 0.286 1.709 0.2 0.0 -0.1
H 0.784 2.490 -0.338 -0.1 -0.2 0.0
H 2.140 0.540 -1.527 -0.2 -0.1 0.4
H 2.225 -1.994 -1.637 0.5 0.2 0.7
H 1.731 -2.776 -0.136 -1.2 -2.4 0.8
H -0.119 -2.300 -2.527 56.6 -67.9 98.9

**OC/C=C/C=N/CCO**

Energy above the relaxed shape: 139.6 kcal/mol

20
positions, forces
O 0.613 2.845 3.492 -192.8 209.4 -50.2
C 0.058 3.197 1.903 -6.8 -237.1 140.6
C -0.513 1.726 1.608 88.8 66.9 -138.7
C -0.083 1.209 0.355 25.5 -24.0 49.4
C -0.664 -0.101 -0.168 39.0 31.0 21.0
N -0.066 -0.639 -1.203 -58.1 -6.1 28.2
C -0.767 -1.873 -1.741 131.4 -79.7 237.6
C 0.576 -2.975 -2.045 -175.9 -47.0 122.0
O 1.412 -2.400 -2.820 73.3 64.8 -77.6
H 1.194 2.247 3.531 164.3 -171.0 -11.6
H -0.638 3.823 2.134 -86.6 94.6 23.5
H 0.883 3.398 1.435 95.2 33.7 -71.7
H -1.227 1.140 2.040 -50.4 -9.3 43.5
H 0.981 1.457 -0.037 -52.7 4.1 3.0
H -1.509 -0.452 0.585 27.5 -1.6 -50.7
H -1.476 -2.196 -0.785 32.8 2.2 -67.4
H -1.210 -1.554 -2.495 -96.7 47.2 -162.6
H 0.960 -3.199 -1.000 -6.8 6.8 -21.3
H -0.080 -3.989 -2.292 53.8 53.5 -13.3
H 1.477 -1.427 -2.592 -4.8 -38.4 -3.9

**COCCC(=S)OCC(=O)O**

Energy above the relaxed shape: 106.1 kcal/mol

21
positions, forces
C 1.293 0.049 -2.333 -110.2 8.5 -37.5
O 0.994 -0.275 -0.950 38.4 -14.5 -93.8
C 2.016 0.415 -0.299 -190.1 -57.1 142.1
C 1.437 -0.013 1.211 20.1 19.1 -3.6
C -0.082 0.438 1.518 121.4 -177.4 -42.2
S -0.537 1.817 1.929 -42.9 99.5 23.4
O -0.766 -0.815 1.398 20.5 85.2 3.8
C -2.119 -0.554 1.401 -11.9 -191.0 -148.3
C -2.771 -0.183 -0.064 141.0 -56.5 58.4
O -3.905 -0.144 -0.180 -127.4 23.0 -12.9
O -1.918 -0.248 -1.067 96.5 -8.6 1.0
H 1.100 1.151 -2.479 15.5 -20.1 5.3
H 0.396 -0.396 -2.962 48.8 9.7 23.6
H 2.258 -0.234 -2.716 7.6 -9.0 6.1
H 1.637 1.332 -0.206 10.8 105.2 -16.0
H 2.921 0.076 -0.282 125.3 -34.5 -22.8
H 1.737 -1.038 1.428 -28.9 -12.7 -14.2
H 2.124 0.416 1.888 7.7 35.4 25.5
H -2.470 0.140 1.917 -57.5 130.6 125.7
H -2.535 -1.609 1.600 -1.6 44.2 -1.3
H -0.888 -0.458 -0.737 -83.1 21.1 -22.2

**COC(=O)CC(CN)(OC)OC**

Energy above the relaxed shape: 14.0 kcal/mol

27
positions, forces
C -0.985 3.027 2.283 0.1 -0.1 0.4
O -0.060 2.025 1.845 -0.2 0.1 -0.1
C -0.626 0.837 1.559 -0.8 0.1 0.0
O -1.808 0.632 1.677 0.3 0.1 -0.1
C 0.394 -0.165 1.096 1.8 -0.8 0.2
C 0.173 -0.575 -0.362 1.5 -4.9 -11.7
C -1.079 -1.425 -0.541 1.1 0.2 0.0
N -0.962 -2.646 0.241 -0.5 -0.4 0.5
O 1.345 -1.295 -0.689 25.9 -11.2 -4.6
C 1.512 -1.834 -2.035 -222.3 69.7 23.8
O -0.010 0.525 -1.219 0.0 0.6 -0.7
C 1.079 1.437 -1.275 -0.4 0.6 0.2
H -1.718 3.227 1.505 0.1 0.0 -0.1
H -1.503 2.697 3.180 0.2 0.1 -0.2
H -0.386 3.908 2.485 -0.2 -0.2 -0.1
H 0.287 -1.067 1.696 0.0 0.2 -0.1
H 1.397 0.232 1.213 -0.2 -0.1 -0.2
H -1.221 -1.579 -1.615 0.1 0.0 -0.5
H -1.925 -0.851 -0.172 -0.5 0.0 -0.1
H -0.250 -3.254 -0.140 0.3 0.1 -0.2
H -1.834 -3.154 0.240 0.1 0.1 -0.1
H 2.411 -2.123 -2.182 137.9 -42.3 -16.7
H 1.131 -1.021 -2.739 23.4 -23.5 12.0
H 0.716 -2.644 -2.153 32.1 12.2 -1.4
H 0.855 2.120 -2.089 -0.1 0.0 0.1
H 1.175 2.004 -0.348 -0.1 -0.3 -0.1
H 2.016 0.921 -1.480 0.2 -0.2 0.0

**CC#C[C@H]1N[C@@H]1c1ccccc1**

Energy above the relaxed shape: 9.9 kcal/mol

23
positions, forces
C 0.086 4.855 1.264 4.0 23.7 7.2
C 0.319 3.535 0.690 4.9 -5.9 7.8
C 0.521 2.419 0.267 -5.9 19.7 10.3
C 0.731 1.119 -0.244 7.9 -27.2 -39.1
N 1.813 0.245 0.300 24.5 33.1 21.7
C 0.452 -0.111 0.547 -33.6 12.3 52.2
C -0.042 -1.356 -0.039 -6.0 -28.0 -34.9
C -1.281 -1.872 0.358 36.1 16.3 -13.7
C -1.772 -2.976 -0.266 -43.7 -58.6 -4.4
C -1.091 -3.668 -1.261 27.4 14.5 -3.9
C 0.166 -3.169 -1.668 -21.5 -6.8 -6.1
C 0.660 -2.027 -1.107 -17.1 36.1 52.3
H 1.051 5.400 1.510 -25.6 -16.0 -10.8
H -0.494 5.450 0.526 10.2 -4.1 14.3
H -0.499 4.811 2.213 8.6 -2.7 -17.9
H 0.652 1.001 -1.333 -1.1 3.5 11.3
H 2.160 0.771 1.127 -0.5 -16.5 -16.4
H 0.007 0.143 1.573 16.9 -12.6 -33.4
H -1.826 -1.390 1.116 -14.2 11.3 20.0
H -2.735 -3.438 0.065 18.7 16.1 -5.4
H -1.459 -4.573 -1.719 -6.1 0.8 2.6
H 0.721 -3.601 -2.478 1.2 -9.9 -3.1
H 1.596 -1.588 -1.355 14.9 0.9 -10.5

**C=CC/C(C[N+](=O)[O-])=N\O**

Energy above the relaxed shape: 163.2 kcal/mol

18
positions, forces
C -1.755 -1.733 1.136 38.9 18.7 -205.0
C -1.219 -0.522 0.656 -63.2 -103.5 378.2
C -0.914 -0.010 -0.470 15.5 153.0 -215.8
C 0.564 0.261 -0.750 -25.1 21.5 -62.4
C 1.676 0.035 0.112 -262.3 -44.5 204.2
N 1.625 1.049 1.517 7.0 -129.7 -221.3
O 2.370 0.712 2.277 119.5 -33.7 169.4
O 0.935 1.906 1.311 -122.8 177.7 19.9
N 1.058 0.660 -1.877 -38.6 24.6 -47.8
O 0.015 1.014 -2.892 -154.9 -93.8 355.6
H -2.059 -2.126 2.040 -5.2 -4.4 41.3
H -1.846 -2.482 0.046 -5.6 37.5 82.2
H -0.973 0.131 1.668 -12.6 -23.8 -57.3
H -1.579 1.084 -0.661 48.5 -60.6 13.6
H -1.395 -0.594 -1.222 7.4 -13.0 -32.4
H 2.473 0.100 -0.266 262.1 23.5 -116.6
H 1.480 -0.830 0.728 12.1 -18.9 -7.7
H 0.370 1.178 -3.586 179.2 69.4 -298.3

**C[Si](C)(C)[C@@H]1C=C[C@H](CC(=O)O)C=C1**

Energy above the relaxed shape: 49.8 kcal/mol

32
positions, forces
C 2.319 2.341 -1.097 -38.1 -30.9 23.1
Si 1.722 0.486 -1.042 3.2 28.9 12.1
C 1.942 -0.113 0.752 -56.5 -45.1 -32.1
C 2.704 -0.518 -2.264 31.4 0.1 73.2
C -0.110 0.435 -1.542 -37.4 -27.9 41.9
C -0.984 1.257 -0.554 84.2 20.2 -87.7
C -1.868 0.820 0.250 -47.7 -59.4 60.9
C -2.122 -0.677 0.450 54.8 20.5 -54.1
C -1.681 -1.153 1.793 -50.0 -68.1 -25.7
C -2.482 -0.631 2.911 -23.9 34.5 18.9
O -3.518 0.033 2.849 40.1 -32.3 1.7
O -1.866 -0.905 4.092 -2.8 -5.0 -20.7
C -1.436 -1.491 -0.757 -206.4 -73.8 236.9
C -0.667 -1.020 -1.526 217.0 111.6 -214.6
H 3.363 2.418 -0.910 19.7 2.9 2.2
H 2.064 2.732 -2.051 -0.1 11.6 -22.5
H 1.760 2.937 -0.347 8.5 -7.7 -6.7
H 2.973 -0.104 0.970 26.1 5.8 16.0
H 1.614 -1.259 0.744 10.6 55.0 8.5
H 1.290 0.519 1.404 17.7 -17.5 -5.8
H 3.782 -0.400 -2.002 -14.7 -4.3 -5.9
H 2.450 -1.548 -2.187 -3.3 -21.6 0.3
H 2.566 -0.200 -3.218 -9.5 22.2 -66.5
H -0.224 0.806 -2.554 0.6 7.0 -4.5
H -0.768 2.293 -0.645 -2.9 22.3 4.0
H -2.397 1.479 0.908 -6.8 6.8 3.6
H -3.138 -0.826 0.375 -55.0 -10.7 -5.2
H -0.683 -1.016 1.907 69.2 20.4 18.1
H -1.730 -2.303 1.804 -7.3 31.8 4.3
H -2.444 -0.539 4.748 -10.8 7.9 19.3
H -1.808 -2.492 -0.734 1.7 -16.3 -9.8
H -0.225 -1.644 -2.350 -11.4 11.1 17.0